Calculated bond strengths of C=CNC(=O)NC (gas phase, 298.15 K, machine-learned potential, ±0.4 kcal/mol)

| bond | radicals formed | bond dissociation enthalpy (kcal/mol) |
| --- | --- | --- |
| C-H | [CH]=CNC(=O)NC + [H] (hydrogen atom) | 112.7 |
| C-H | C=[C]NC(=O)NC + [H] (hydrogen atom) | 107.1 |
| C-N | [CH]=C (vinyl radical) + CNC([NH])=O | 105.0 |
| N-H | C=CNC(=O)[N]C + [H] (hydrogen atom) | 100.7 |
| C-N | C=CN[C]=O + C[NH] | 94.7 |
| C-H | [CH2]NC(=O)NC=C + [H] (hydrogen atom) | 94.0 |
| C-N | C=CNC([NH])=O + [CH3] (methyl radical) | 89.1 |
| N-H | C=C[N]C(=O)NC + [H] (hydrogen atom) | 88.9 |
| C-N | C=C[NH] + CN[C]=O | 80.8 |